## Conformers of C[C@H](NC(=O)[C@H]1CC[C@H]2CO[C@H]2O1)c1cnnc(C(F)(F)F)c1 (calculated, isolated molecules, atoms numbered as in the SMILES, hydrogens last, ±0.1 kcal/mol)

{"conformer": "1", "shape": "C1-C2-N3-C4 170°; C2-N3-C4-O5 -10°; N3-C4-C6-C7 -121°; C1-C2-C14-C15 -88°; N17-C18-C19-F20 -73°", "energy_above_the_lowest_kcal_per_mol": 0.00}
{"conformer": "2", "shape": "C1-C2-N3-C4 172°; C2-N3-C4-O5 -15°; N3-C4-C6-C7 -112°; C1-C2-C14-C15 70°; N17-C18-C19-F20 -62°", "energy_above_the_lowest_kcal_per_mol": 0.99}
{"conformer": "3", "shape": "C1-C2-N3-C4 131°; C2-N3-C4-O5 -9°; N3-C4-C6-C7 -139°; C1-C2-C14-C15 -12°; N17-C18-C19-F20 -52°", "energy_above_the_lowest_kcal_per_mol": 1.73}
{"conformer": "4", "shape": "C1-C2-N3-C4 99°; C2-N3-C4-O5 -5°; N3-C4-C6-C7 -90°; C1-C2-C14-C15 -135°; N17-C18-C19-F20 -65°; hydrogen bond N3-H···O11 2.02 Å", "energy_above_the_lowest_kcal_per_mol": 3.40}